**Computed bond dissociation enthalpy by substituent (isolated molecules, 298.15 K, ±0.5 kcal/mol)**

substituent,molecule,product,bond dissociation enthalpy (kcal/mol)
cyclopropyl,OCC(O)CC1CC1,OCC(O)[CH]C1CC1 + [H],99.2
hydroxymethyl,OCCC(O)CO,OC[CH]C(O)CO + [H],100.1
trifluoromethyl,OCC(O)CC(F)(F)F,OCC(O)[CH]C(F)(F)F + [H],102.9
dimethylamino,CN(C)CC(O)CO,CN(C)[CH]C(O)CO + [H],93.6
methoxy,COCC(O)CO,CO[CH]C(O)CO + [H],96.3
methylsulfonyl,CS(=O)(=O)CC(O)CO,CS(=O)(=O)[CH]C(O)CO + [H],100.7
nitro,O=[N+]([O-])CC(O)CO,O=[N+]([O-])[CH]C(O)CO + [H],98.9
amino,NCC(O)CO,N[CH]C(O)CO + [H],94.0